# Calculated tautomers (gas phase, 298.15 K, machine-learned potential, ±1.5 kJ/mol)

| tautomer A | tautomer B | ΔH (A to B) (kJ/mol) | ΔG (A to B) (kJ/mol) | B at equilibrium (%) |
| --- | --- | --- | --- | --- |
| N#CC(=CO)CC=O | N#CC(C=O)CC=O | -6 | -10 | 98 |
| N#CC(C=O)C=CO | N#CC(C=O)CC=O | -32 | -35 | >99 |
| N#CC(C=CO)=CO | N#CC(C=O)CC=O | -30 | -33 | >99 |